## Bond strengths (calculated, isolated molecules, 298.15 K, some bonds left out, machine-learned potential, ±0.03 eV)

### COc1cc(O)c2c(CCC(F)(F)B(O)O)ncnc2c1

bond  radicals formed                                                bond dissociation enthalpy (eV)
C-O   methyl radical ([CH3]) + [O]c1cc(O)c2c(CCC(F)(F)B(O)O)ncnc2c1  3.003
C-O   methoxy radical (C[O]) + OB(O)C(F)(F)CCc1ncnc2c[c]cc(O)c12     4.553
C-O   COc1c[c]c2c(CCC(F)(F)B(O)O)ncnc2c1 + hydroxyl radical ([OH])   4.706
C-C   COc1cc(O)c2[c]ncnc2c1 + [CH2]CC(F)(F)B(O)O                     4.202
C-C   [CH2]c1ncnc2cc(OC)cc(O)c12 + [CH2]C(F)(F)B(O)O                 3.595
C-C   [CH2]Cc1ncnc2cc(OC)cc(O)c12 + OB(O)[C](F)F                     3.823
C-F   COc1cc(O)c2c(CC[C](F)B(O)O)ncnc2c1 + fluorine atom ([F])       4.722
C-B   COc1cc(O)c2c(CC[C](F)F)ncnc2c1 + O[B]O                         4.393
B-O   COc1cc(O)c2c(CCC(F)(F)[B]O)ncnc2c1 + hydroxyl radical ([OH])   6.473
C-H   [CH2]Oc1cc(O)c2c(CCC(F)(F)B(O)O)ncnc2c1 + hydrogen atom ([H])  4.296
C-H   COc1[c]c(O)c2c(CCC(F)(F)B(O)O)ncnc2c1 + hydrogen atom ([H])    5.028
O-H   COc1cc([O])c2c(CCC(F)(F)B(O)O)ncnc2c1 + hydrogen atom ([H])    3.678
C-H   COc1cc(O)c2c([CH]CC(F)(F)B(O)O)ncnc2c1 + hydrogen atom ([H])   3.762
C-H   COc1cc(O)c2c(C[CH]C(F)(F)B(O)O)ncnc2c1 + hydrogen atom ([H])   4.263
O-H   COc1cc(O)c2c(CCC(F)(F)B([O])O)ncnc2c1 + hydrogen atom ([H])    5.027
C-H   COc1cc(O)c2c(CCC(F)(F)B(O)O)n[c]nc2c1 + hydrogen atom ([H])    4.740
C-H   COc1[c]c2ncnc(CCC(F)(F)B(O)O)c2c(O)c1 + hydrogen atom ([H])    5.057

### COc1cc(O)ccc1C#Cc1cc(N)cc(N)c1

bond  radicals formed                                           bond dissociation enthalpy (eV)
C-O   methyl radical ([CH3]) + Nc1cc(N)cc(C#Cc2ccc(O)cc2[O])c1  2.662
C-O   methoxy radical (C[O]) + Nc1cc(N)cc(C#Cc2[c]cc(O)cc2)c1   4.450
C-O   COc1c[c]ccc1C#Cc1cc(N)cc(N)c1 + hydroxyl radical ([OH])   4.848
C-C   COc1[c]ccc(O)c1 + [C]#Cc1cc(N)cc(N)c1                     5.966
C-C   [C]#Cc1ccc(O)cc1OC + Nc1c[c]cc(N)c1                       5.827
C-N   COc1cc(O)ccc1C#Cc1c[c]cc(N)c1 + amino radical ([NH2])     4.509
C-H   [CH2]Oc1cc(O)ccc1C#Cc1cc(N)cc(N)c1 + hydrogen atom ([H])  4.244
C-H   COc1[c]c(O)ccc1C#Cc1cc(N)cc(N)c1 + hydrogen atom ([H])    4.943
O-H   COc1cc([O])ccc1C#Cc1cc(N)cc(N)c1 + hydrogen atom ([H])    3.578
C-H   COc1cc(O)[c]cc1C#Cc1cc(N)cc(N)c1 + hydrogen atom ([H])    4.955
C-H   COc1cc(O)c[c]c1C#Cc1cc(N)cc(N)c1 + hydrogen atom ([H])    4.938
C-H   COc1cc(O)ccc1C#Cc1[c]c(N)cc(N)c1 + hydrogen atom ([H])    4.996
N-H   COc1cc(O)ccc1C#Cc1cc([NH])cc(N)c1 + hydrogen atom ([H])   3.943
C-H   COc1cc(O)ccc1C#Cc1cc(N)[c]c(N)c1 + hydrogen atom ([H])    4.948

### COc1cc(O)ns1

bond  radicals formed                         bond dissociation enthalpy (eV)
C-O   methyl radical ([CH3]) + [O]c1cc(O)ns1  2.552
C-O   methoxy radical (C[O]) + Oc1c[c]sn1     4.498
C-O   COc1c[c]ns1 + hydroxyl radical ([OH])   4.956
C-H   [CH2]Oc1cc(O)ns1 + hydrogen atom ([H])  4.296
C-H   COc1[c]c(O)ns1 + hydrogen atom ([H])    5.116
O-H   COc1cc([O])ns1 + hydrogen atom ([H])    3.872

### COc1cc(OC(=O)c2cncc([Si](C)(C)C)n2)cnn1

bond  radicals formed                                                    bond dissociation enthalpy (eV)
C-O   methyl radical ([CH3]) + C[Si](C)(C)c1cncc(C(=O)Oc2cnnc([O])c2)n1  3.348
C-O   methoxy radical (C[O]) + C[Si](C)(C)c1cncc(C(=O)Oc2c[c]nnc2)n1     4.569
C-O   COc1c[c]cnn1 + C[Si](C)(C)c1cncc(C([O])=O)n1                       4.295
C-O   COc1cc([O])cnn1 + C[Si](C)(C)c1cncc([C]=O)n1                       3.570
C-C   COc1cc(O[C]=O)cnn1 + C[Si](C)(C)c1cnc[c]n1                         4.269
C-Si  COc1cc(OC(=O)c2cnc[c]n2)cnn1 + C[Si](C)C                           4.301
C-Si  COc1cc(OC(=O)c2cncc([Si](C)C)n2)cnn1 + methyl radical ([CH3])      3.986
C-H   [CH2]Oc1cc(OC(=O)c2cncc([Si](C)(C)C)n2)cnn1 + hydrogen atom ([H])  4.303
C-H   COc1[c]c(OC(=O)c2cncc([Si](C)(C)C)n2)cnn1 + hydrogen atom ([H])    4.926
C-H   COc1cc(OC(=O)c2[c]ncc([Si](C)(C)C)n2)cnn1 + hydrogen atom ([H])    4.690
C-H   COc1cc(OC(=O)c2cn[c]c([Si](C)(C)C)n2)cnn1 + hydrogen atom ([H])    4.654
C-H   [CH2][Si](C)(C)c1cncc(C(=O)Oc2cnnc(OC)c2)n1 + hydrogen atom ([H])  4.389
C-H   COc1cc(OC(=O)c2cncc([Si](C)(C)C)n2)[c]nn1 + hydrogen atom ([H])    4.767

### COc1cc(OC(C(N)c2ncn(C#N)n2)[Si](C)(C)C)nnn1

bond  radicals formed                                                        bond dissociation enthalpy (eV)
C-O   methyl radical ([CH3]) + C[Si](C)(C)C(Oc1cc([O])nnn1)C(N)c1ncn(C#N)n1  3.497
C-O   methoxy radical (C[O]) + C[Si](C)(C)C(Oc1c[c]nnn1)C(N)c1ncn(C#N)n1     4.605
C-O   COc1c[c]nnn1 + C[Si](C)(C)C([O])C(N)c1ncn(C#N)n1                       4.175
C-O   COc1cc([O])nnn1 + C[Si](C)(C)[CH]C(N)c1ncn(C#N)n1                      3.424
C-C   COc1cc(O[CH][Si](C)(C)C)nnn1 + N#Cn1cnc([CH]N)n1                       2.817
C-N   COc1cc(OC([CH]c2ncn(C#N)n2)[Si](C)(C)C)nnn1 + amino radical ([NH2])    3.285
C-C   COc1cc(OC([CH]N)[Si](C)(C)C)nnn1 + N#Cn1cn[c]n1                        4.400
C-N   COc1cc(OC(C(N)C2=N[N]C=N2)[Si](C)(C)C)nnn1 + [C]#N                     4.626
C-Si  COc1cc(O[CH]C(N)c2ncn(C#N)n2)nnn1 + C[Si](C)C                          3.831
C-Si  COc1cc(OC(C(N)c2ncn(C#N)n2)[Si](C)C)nnn1 + methyl radical ([CH3])      4.031
C-H   [CH2]Oc1cc(OC(C(N)c2ncn(C#N)n2)[Si](C)(C)C)nnn1 + hydrogen atom ([H])  4.313
C-H   COc1[c]c(OC(C(N)c2ncn(C#N)n2)[Si](C)(C)C)nnn1 + hydrogen atom ([H])    4.981
C-H   COc1cc(O[C](C(N)c2ncn(C#N)n2)[Si](C)(C)C)nnn1 + hydrogen atom ([H])    4.044
C-H   COc1cc(OC([C](N)c2ncn(C#N)n2)[Si](C)(C)C)nnn1 + hydrogen atom ([H])    3.341
N-H   COc1cc(OC(C([NH])c2ncn(C#N)n2)[Si](C)(C)C)nnn1 + hydrogen atom ([H])   4.433
C-H   COc1cc(OC(C(N)c2n[c]n(C#N)n2)[Si](C)(C)C)nnn1 + hydrogen atom ([H])    5.093
C-H   [CH2][Si](C)(C)C(Oc1cc(OC)nnn1)C(N)c1ncn(C#N)n1 + hydrogen atom ([H])  4.378

### COc1cc(OC)c2c(B(O)OC(O)OC)cc3c(c2c1)CCO3

bond  radicals formed                                                     bond dissociation enthalpy (eV)
C-O   methyl radical ([CH3]) + COc1cc([O])cc2c3c(cc(B(O)OC(O)OC)c12)OCC3  2.667
C-O   methoxy radical (C[O]) + COc1c[c]cc2c3c(cc(B(O)OC(O)OC)c12)OCC3     4.466
C-O   COc1c[c]c2c(B(O)OC(O)OC)cc3c(c2c1)CCO3 + methoxy radical (C[O])     4.291
C-O   COc1cc([O])c2c(B(O)OC(O)OC)cc3c(c2c1)CCO3 + methyl radical ([CH3])  2.537
C-B   COc1cc(OC)c2[c]cc3c(c2c1)CCO3 + COC(O)O[B]O                         5.140
C-O   COc1cc(OC)c2c(B([O])O)cc3c(c2c1)CCO3 + CO[CH]O                      4.255
C-O   CO[CH]OB(O)c1cc2c(c3cc(OC)cc(OC)c13)CCO2 + hydroxyl radical ([OH])  4.475
C-O   COc1cc(OC)c2c(B(O)O[CH]O)cc3c(c2c1)CCO3 + methoxy radical (C[O])    4.038
C-O   COc1cc(OC)c2c(B(O)OC([O])O)cc3c(c2c1)CCO3 + methyl radical ([CH3])  3.828
C-H   [CH2]Oc1cc(OC)c2c(B(O)OC(O)OC)cc3c(c2c1)CCO3 + hydrogen atom ([H])  4.244
C-H   COc1[c]c(OC)c2c(B(O)OC(O)OC)cc3c(c2c1)CCO3 + hydrogen atom ([H])    5.003
C-H   [CH2]Oc1cc(OC)cc2c3c(cc(B(O)OC(O)OC)c12)OCC3 + hydrogen atom ([H])  4.259
O-H   COc1cc(OC)c2c(B([O])OC(O)OC)cc3c(c2c1)CCO3 + hydrogen atom ([H])    4.893
C-H   CO[C](O)OB(O)c1cc2c(c3cc(OC)cc(OC)c13)CCO2 + hydrogen atom ([H])    4.264
O-H   COc1cc(OC)c2c(B(O)OC([O])OC)cc3c(c2c1)CCO3 + hydrogen atom ([H])    4.808
C-H   [CH2]OC(O)OB(O)c1cc2c(c3cc(OC)cc(OC)c13)CCO2 + hydrogen atom ([H])  4.229
C-H   COc1cc(OC)c2c(B(O)OC(O)OC)[c]c3c(c2c1)CCO3 + hydrogen atom ([H])    4.944
C-H   COc1[c]c2c3c(cc(B(O)OC(O)OC)c2c(OC)c1)OCC3 + hydrogen atom ([H])    4.949
C-H   COc1cc(OC)c2c(B(O)OC(O)OC)cc3c(c2c1)[CH]CO3 + hydrogen atom ([H])   3.630
C-H   COc1cc(OC)c2c(B(O)OC(O)OC)cc3c(c2c1)C[CH]O3 + hydrogen atom ([H])   4.082

### COc1cc(OCC(C)[N+](=O)[O-])c(C)c(N(C)C)c1

bond  radicals formed                                                     bond dissociation enthalpy (eV)
C-O   methyl radical ([CH3]) + Cc1c(OCC(C)[N+](=O)[O-])cc([O])cc1N(C)C    2.676
C-O   methoxy radical (C[O]) + Cc1c(OCC(C)[N+](=O)[O-])c[c]cc1N(C)C       4.401
C-O   COc1c[c]c(C)c(N(C)C)c1 + CC(C[O])[N+](=O)[O-]                       4.440
C-O   COc1cc([O])c(C)c(N(C)C)c1 + [CH2]C(C)[N+](=O)[O-]                   2.781
C-C   [CH2]Oc1cc(OC)cc(N(C)C)c1C + C[CH][N+](=O)[O-]                      3.656
C-C   COc1cc(OC[CH][N+](=O)[O-])c(C)c(N(C)C)c1 + methyl radical ([CH3])   4.000
C-C   COc1cc(OCC(C)[N+](=O)[O-])[c]c(N(C)C)c1 + methyl radical ([CH3])    4.371
C-N   COc1c[c]c(C)c(OCC(C)[N+](=O)[O-])c1 + C[N]C                         4.017
C-N   C[N]c1cc(OC)cc(OCC(C)[N+](=O)[O-])c1C + methyl radical ([CH3])      2.949
C-H   [CH2]Oc1cc(OCC(C)[N+](=O)[O-])c(C)c(N(C)C)c1 + hydrogen atom ([H])  4.225
C-H   COc1[c]c(OCC(C)[N+](=O)[O-])c(C)c(N(C)C)c1 + hydrogen atom ([H])    4.914
C-H   COc1cc(O[CH]C(C)[N+](=O)[O-])c(C)c(N(C)C)c1 + hydrogen atom ([H])   4.121
C-H   COc1cc(OC[C](C)[N+](=O)[O-])c(C)c(N(C)C)c1 + hydrogen atom ([H])    4.114
C-H   [CH2]C(COc1cc(OC)cc(N(C)C)c1C)[N+](=O)[O-] + hydrogen atom ([H])    4.469
C-H   [CH2]c1c(OCC(C)[N+](=O)[O-])cc(OC)cc1N(C)C + hydrogen atom ([H])    3.844
C-H   [CH2]N(C)c1cc(OC)cc(OCC(C)[N+](=O)[O-])c1C + hydrogen atom ([H])    4.013
C-H   COc1[c]c(N(C)C)c(C)c(OCC(C)[N+](=O)[O-])c1 + hydrogen atom ([H])    4.885

### COc1cc(SC=O)c(F)c(F)c1Br

bond  radicals formed                                     bond dissociation enthalpy (eV)
C-O   methyl radical ([CH3]) + [O]c1cc(SC=O)c(F)c(F)c1Br  2.783
C-O   methoxy radical (C[O]) + O=CSc1c[c]c(Br)c(F)c1F     4.465
C-S   COc1c[c]c(F)c(F)c1Br + O=C[S]                       3.926
C-S   COc1cc([S])c(F)c(F)c1Br + formyl radical ([CH]=O)   2.863
C-F   COc1cc(SC=O)[c]c(F)c1Br + fluorine atom ([F])       5.360
C-F   COc1cc(SC=O)c(F)[c]c1Br + fluorine atom ([F])       5.367
C-Br  COc1[c]c(F)c(F)c(SC=O)c1 + bromine atom ([Br])      3.511
C-H   [CH2]Oc1cc(SC=O)c(F)c(F)c1Br + hydrogen atom ([H])  4.275
C-H   COc1[c]c(SC=O)c(F)c(F)c1Br + hydrogen atom ([H])    4.950
C-H   COc1cc(S[C]=O)c(F)c(F)c1Br + hydrogen atom ([H])    3.795